## Computed electron affinities of radicals (isolated molecules, 298.15 K, machine-learned potential, ±0.5 kcal/mol)

radical	anion	electron affinity (kcal/mol)
[CH2]C(=O)OCC(C)C#N	[CH2-]C(=O)OCC(C)C#N	51.6
[O]B(O)C=CCc1ccccc1	[O-]B(O)C=CCc1ccccc1	77.7